Heart of single atoms of O, O20, computed

Start (Å):
O -0.07 1.43 0.08
O 0.59 2.74 -0.04
O 1.85 3.48 -0.00
O 3.43 3.43 -0.06
O 4.35 2.44 0.09
O 4.68 1.16 -0.07
O 4.36 -0.20 0.01
O 3.45 -1.39 -0.01
O 2.43 -2.42 0.04
O 1.28 -3.37 -0.03
O 0.41 -4.39 -0.07
O -1.28 -3.27 0.05
O -2.33 -2.41 0.02
O -3.33 -1.36 -0.08
O -4.27 -0.30 0.02
O -4.76 1.18 -0.03
O -4.50 2.58 0.03
O -3.20 3.38 -0.06
O -1.77 3.54 0.07
O -0.59 2.73 0.05

Relaxed: 2 O3 and 7 O2 (oxygen)
Energy released: 35.9 eV, ±2%

Relaxed positions (Å):
O 0.67 0.22 -0.22
O 0.12 1.55 -0.23
O 2.74 2.62 0.34
O 3.48 3.62 0.11
O 4.53 3.74 0.82
O 5.78 0.57 -0.06
O 5.17 1.14 -0.93
O 3.25 -1.29 -0.18
O 2.60 -2.31 -0.09
O 1.56 -5.19 -0.17
O 0.55 -5.86 -0.19
O -0.47 -2.68 0.05
O -1.67 -2.52 0.10
O -3.77 -0.11 0.12
O -4.69 0.68 0.18
O -6.49 3.26 0.12
O -6.30 4.40 0.47
O -3.23 3.63 0.31
O -2.36 3.08 -0.33
O -0.76 0.42 -0.19

Heated to 2200 K, 1.5 ps at each temperature: O3, 8 O2 (oxygen) and O


House of single atoms of C and O, C8O8

Start (Å):
O (-2.96, -0.00, 0.04); C (-1.59, 0.06, -0.00); O (-0.27, -0.05, -0.09); C (1.26, -0.02, 0.01); O (2.62, -0.07, 0.01); C (3.04, 1.08, -0.02); O (3.10, 2.46, -0.10); C (3.01, 3.90, -0.04); O (2.19, 4.90, -0.01); C (1.14, 5.94, -0.04); O (0.15, 6.94, 0.02); C (-0.91, 6.20, -0.04); O (-1.85, 5.25, 0.01); C (-2.84, 4.22, 0.02); O (-3.06, 2.78, 0.06); C (-3.02, 1.42, -0.01)

Relaxed: 2 CO2 (carbon dioxide), 4 CO and 2 C
Energy released: 743 kcal/mol, ±2%

Relaxed positions (Å):
O (-3.62, -1.97, 0.69); C (-2.78, -1.73, -0.07); O (-1.94, -1.51, -0.84); C (1.07, -1.35, 0.36); O (1.71, -1.07, -0.53); C (4.65, 0.86, -0.60); O (4.03, 1.80, -0.51); C (4.90, 5.13, -0.34); O (3.90, 5.59, -0.58); C (1.40, 6.93, -0.91); O (-0.93, 8.04, -0.59); C (-1.20, 7.72, 0.49); O (-1.46, 7.42, 1.58); C (-2.66, 5.11, 1.38); O (-3.56, 2.58, 0.27); C (-3.53, 1.47, 0.03)


Snake of single atoms of H and N, H6N6

Start (Å):
N (0.08, -0.09, 0.00); H (0.48, 0.80, -0.01); N (1.27, 1.39, 0.05); H (2.05, 0.63, -0.06); N (2.61, -0.09, 0.04); H (3.12, -0.84, -0.07); N (4.00, -1.33, -0.01); H (4.58, -0.57, -0.01); N (5.12, 0.28, -0.01); H (5.68, 1.05, 0.12); N (6.55, 1.23, -0.05); H (7.22, 0.43, 0.06)

Relaxed: 3 H2N2
Energy released: 28.5 eV, ±2%

Relaxed positions (Å):
N 0.48 -0.36 0.60
H -0.29 1.46 0.70
N 0.55 0.86 0.56
H 1.45 1.34 0.38
N 3.40 0.93 0.03
H 2.43 -0.77 0.24
N 3.34 -0.30 0.06
H 4.18 -0.87 -0.08
N 6.22 0.00 -0.48
H 5.68 0.88 -0.40
N 7.40 0.29 -0.74
H 7.91 -0.60 -0.82


Table of single atoms of Si, Si22

Start (Å):
Si -4.72 -3.11 -0.05
Si -2.45 -3.12 -0.03
Si -0.30 -3.08 -0.03
Si 1.82 -3.07 0.06
Si 4.26 -3.15 0.07
Si 4.67 -1.38 -0.14
Si 4.69 0.79 0.07
Si 4.67 3.21 0.09
Si 2.45 3.20 -0.17
Si 0.19 3.15 -0.05
Si -1.91 3.11 0.01
Si -4.24 3.10 -0.06
Si -4.52 1.37 0.06
Si -4.61 -0.87 -0.07
Si -4.65 -3.13 -2.33
Si -4.66 -3.16 -4.73
Si -4.69 3.01 -2.32
Si -4.68 3.03 -4.70
Si 4.60 -3.29 -2.36
Si 4.66 -3.08 -4.69
Si 4.70 3.09 -2.35
Si 4.65 3.06 -4.63

Relaxed: Si22
Energy released: 2917 kJ/mol, ±2%